Tautomers (computed, isolated molecules, 298.15 K, machine-learned potential, ±2 kJ/mol):

tautomer A: tautomer B, ΔH (A to B) (kJ/mol), ΔG (A to B) (kJ/mol), B at equilibrium (%)
C=C(O)Oc1nc(S(C)(=O)=O)co1: CC(=O)Oc1nc(S(C)(=O)=O)co1, -89.8, -94.1, >99
C=NC=C(N)O: C=NCC(N)=O, -62.1, -65.4, >99
C=NCC(=N)O: C=NCC(N)=O, -52.6, -54.1, >99
C=C(O)CCOP(C)(=O)OC: COP(C)(=O)OCCC(C)=O, -51.7, -55.6, >99
COP(C)(=O)OCC=C(C)O: COP(C)(=O)OCCC(C)=O, -43.5, -42.6, >99
C[Si](C)(C)C(=O)CC(O)=C=[N+]([O-])O: C[Si](C)(C)C(O)=CC(=O)C[N+](=O)[O-], -214.6, -210.8, >99
C[Si](C)(C)C(=O)CC(O)=C[N+](=O)[O-]: C[Si](C)(C)C(O)=CC(=O)C[N+](=O)[O-], -28.7, -30.4, >99
C[Si](C)(C)C(=O)CC(=O)C=[N+]([O-])O: C[Si](C)(C)C(O)=CC(=O)C[N+](=O)[O-], -58.3, -57.4, >99
C[Si](C)(C)C(O)=CC(O)=C[N+](=O)[O-]: C[Si](C)(C)C(O)=CC(=O)C[N+](=O)[O-], -13.7, -17.3, >99
C=C(O)N(C)CC1CO1: CC(=O)N(C)CC1CO1, -93.4, -100.3, >99